## Computed enthalpies of isomers (isolated molecules, 298.15 K)

### C13H17ClFN3O5S (±0.3 kcal/mol)

{"isomer": "C[C@@H]1C[C@H]1N(C[N+](=O)[O-])[C@@H](Cl)NS(=O)(=O)c1ccc(CO)cc1F", "delta_h_relative_to_the_lowest_isomer_listed_kcal_per_mol": 0.0}
{"isomer": "C[C@@H]1C[C@H]1N(C[N+](=O)[O-])[C@H](Cl)NS(=O)(=O)c1ccc(CO)cc1F", "delta_h_relative_to_the_lowest_isomer_listed_kcal_per_mol": 0.0}
{"isomer": "C[C@@H]1C[C@@H]1N(C[N+](=O)[O-])[C@H](Cl)NS(=O)(=O)c1ccc(CO)cc1F", "delta_h_relative_to_the_lowest_isomer_listed_kcal_per_mol": 0.5}
{"isomer": "C[C@@H]1C[C@@H]1N(C[N+](=O)[O-])[C@@H](Cl)NS(=O)(=O)c1ccc(CO)cc1F", "delta_h_relative_to_the_lowest_isomer_listed_kcal_per_mol": 0.7}

### C6H11NO (±0.18 kcal/mol)

{"isomer": "C1C[C@@H]2CNO[C@@H]2C1", "delta_h_relative_to_the_lowest_isomer_listed_kcal_per_mol": 0.0}
{"isomer": "C1C[C@@H]2CNO[C@H]2C1", "delta_h_relative_to_the_lowest_isomer_listed_kcal_per_mol": 15.4}

### C9H15Cl (±0.2 kcal/mol)

{"isomer": "Cl[C@@]12CCCCCC[C@@H]1C2", "delta_h_relative_to_the_lowest_isomer_listed_kcal_per_mol": 0.0}
{"isomer": "Cl[C@@]12CCCCCC[C@H]1C2", "delta_h_relative_to_the_lowest_isomer_listed_kcal_per_mol": 4.9}

### C5H10F2N2O2S (±0.2 kcal/mol)

{"isomer": "CO[C@@]1(N)O[C@H](S)[C@H]1NC(F)F", "delta_h_relative_to_the_lowest_isomer_listed_kcal_per_mol": 0.0}
{"isomer": "CO[C@@]1(N)O[C@@H](S)[C@H]1NC(F)F", "delta_h_relative_to_the_lowest_isomer_listed_kcal_per_mol": 0.3}
{"isomer": "CO[C@@]1(N)O[C@H](S)[C@@H]1NC(F)F", "delta_h_relative_to_the_lowest_isomer_listed_kcal_per_mol": 0.4}
{"isomer": "CO[C@@]1(N)O[C@@H](S)[C@@H]1NC(F)F", "delta_h_relative_to_the_lowest_isomer_listed_kcal_per_mol": 0.5}

### C14H19N (±0.2 kcal/mol)

{"isomer": "CN(C)/C=C(/Cc1ccccc1)C1CC1", "delta_h_relative_to_the_lowest_isomer_listed_kcal_per_mol": 0.0}
{"isomer": "CN(C)/C=C(\\Cc1ccccc1)C1CC1", "delta_h_relative_to_the_lowest_isomer_listed_kcal_per_mol": 0.6}

### C5H6F3NO (±0.2 kcal/mol)

{"isomer": "CC(=O)[C@@H]1C[N@@]1C(F)(F)F", "delta_h_relative_to_the_lowest_isomer_listed_kcal_per_mol": 0.0}
{"isomer": "CC(=O)[C@@H]1C[N@]1C(F)(F)F", "delta_h_relative_to_the_lowest_isomer_listed_kcal_per_mol": 4.8}

### C15H16 (±0.7 kcal/mol)

{"isomer": "CCc1cc2ccccc2c2c1CCC2", "delta_h_relative_to_the_lowest_isomer_listed_kcal_per_mol": 0.0}
{"isomer": "c1ccc2c3c(ccc2c1)CCCCC3", "delta_h_relative_to_the_lowest_isomer_listed_kcal_per_mol": 3.5}
{"isomer": "CC(C)c1ccc(-c2ccccc2)cc1", "delta_h_relative_to_the_lowest_isomer_listed_kcal_per_mol": 7.4}
{"isomer": "Cc1cccc(C)c1Cc1ccccc1", "delta_h_relative_to_the_lowest_isomer_listed_kcal_per_mol": 7.9}
{"isomer": "CC(C)c1ccccc1-c1ccccc1", "delta_h_relative_to_the_lowest_isomer_listed_kcal_per_mol": 9.8}
{"isomer": "CCc1ccccc1Cc1ccccc1", "delta_h_relative_to_the_lowest_isomer_listed_kcal_per_mol": 10.0}
{"isomer": "CCc1cccc(Cc2ccccc2)c1", "delta_h_relative_to_the_lowest_isomer_listed_kcal_per_mol": 10.3}
{"isomer": "c1ccc2cc(CC3CCC3)ccc2c1", "delta_h_relative_to_the_lowest_isomer_listed_kcal_per_mol": 23.9}

### C3H6BClO3S (±0.4 kcal/mol)

{"isomer": "O=C(CCl)SCB(O)O", "delta_h_relative_to_the_lowest_isomer_listed_kcal_per_mol": 0.0}
{"isomer": "OB(O)CC(=S)OCCl", "delta_h_relative_to_the_lowest_isomer_listed_kcal_per_mol": 10.9}